## Bond dissociation enthalpies, calculated (gas phase, 298.15 K, ±0.02 eV)

### CC(=O)OC(C)(C)CBr

bond	radicals formed	bond dissociation enthalpy (eV)
C-Br	[CH2]C(C)(C)OC(C)=O + [Br] (bromine atom)	3.100
C-O	CC([O])=O + C[C](C)CBr	3.611
C-C	C[C](CBr)OC(C)=O + [CH3] (methyl radical)	3.699
C-C	C[C](C)OC(C)=O + [CH2]Br	3.836
C-C	[CH3] (methyl radical) + CC(C)(CBr)O[C]=O	4.030
C-H	[CH2]C(=O)OC(C)(C)CBr + [H] (hydrogen atom)	4.280
C-H	CC(=O)OC(C)(C)[CH]Br + [H] (hydrogen atom)	4.291
C-O	C[C]=O (acetyl radical) + CC(C)([O])CBr	4.293
C-H	[CH2]C(C)(CBr)OC(C)=O + [H] (hydrogen atom)	4.456

### CC(=O)OC(C)(C)CC#N

bond	radicals formed	bond dissociation enthalpy (eV)
C-C	C[C](C)OC(C)=O + [CH2]C#N	3.575
C-O	CC([O])=O + C[C](C)CC#N	3.853
C-C	C[C](CC#N)OC(C)=O + [CH3] (methyl radical)	3.919
C-C	[CH3] (methyl radical) + CC(C)(CC#N)O[C]=O	4.039
C-H	CC(=O)OC(C)(C)[CH]C#N + [H] (hydrogen atom)	4.089
C-H	[CH2]C(=O)OC(C)(C)CC#N + [H] (hydrogen atom)	4.287
C-O	C[C]=O (acetyl radical) + CC(C)([O])CC#N	4.294
C-H	[CH2]C(C)(CC#N)OC(C)=O + [H] (hydrogen atom)	4.483
C-C	[CH2]C(C)(C)OC(C)=O + [C]#N	5.285

### CC(=O)OC(C)(C)CC(C)(C)C

bond	radicals formed	bond dissociation enthalpy (eV)
C-C	[CH2]C(C)(C)OC(C)=O + C[C](C)C (tert-butyl radical)	3.583
C-C	C[C](C)CC(C)(C)OC(C)=O + [CH3] (methyl radical)	3.599
C-C	C[C](CC(C)(C)C)OC(C)=O + [CH3] (methyl radical)	3.644
C-C	C[C](C)OC(C)=O + [CH2]C(C)(C)C	3.646
C-O	CC([O])=O + C[C](C)CC(C)(C)C	3.660
C-C	[CH3] (methyl radical) + CC(C)(C)CC(C)(C)O[C]=O	3.957
C-O	C[C]=O (acetyl radical) + CC(C)(C)CC(C)(C)[O]	4.230
C-H	CC(=O)OC(C)(C)[CH]C(C)(C)C + [H] (hydrogen atom)	4.230
C-H	[CH2]C(=O)OC(C)(C)CC(C)(C)C + [H] (hydrogen atom)	4.274
C-H	[CH2]C(C)(C)CC(C)(C)OC(C)=O + [H] (hydrogen atom)	4.361
C-H	[CH2]C(C)(CC(C)(C)C)OC(C)=O + [H] (hydrogen atom)	4.422

### CC(=O)OC(C)(C)CC(C)C

bond	radicals formed	bond dissociation enthalpy (eV)
C-C	[CH2]C(C)(C)OC(C)=O + C[CH]C (isopropyl radical)	3.763
C-C	C[CH]CC(C)(C)OC(C)=O + [CH3] (methyl radical)	3.763
C-C	C[C](C)OC(C)=O + [CH2]C(C)C	3.765
C-C	C[C](CC(C)C)OC(C)=O + [CH3] (methyl radical)	3.767
C-O	CC([O])=O + C[C](C)CC(C)C	3.779
C-C	[CH3] (methyl radical) + CC(C)CC(C)(C)O[C]=O	4.000
C-H	C[C](C)CC(C)(C)OC(C)=O + [H] (hydrogen atom)	4.149
C-O	C[C]=O (acetyl radical) + CC(C)CC(C)(C)[O]	4.240
C-H	CC(=O)OC(C)(C)[CH]C(C)C + [H] (hydrogen atom)	4.270
C-H	[CH2]C(=O)OC(C)(C)CC(C)C + [H] (hydrogen atom)	4.276
C-H	[CH2]C(C)CC(C)(C)OC(C)=O + [H] (hydrogen atom)	4.409
C-H	[CH2]C(C)(CC(C)C)OC(C)=O + [H] (hydrogen atom)	4.448

### CC(=O)OC(C)(C)CC=O

bond	radicals formed	bond dissociation enthalpy (eV)
C-C	C[C](C)OC(C)=O + [CH2]C=O	3.506
C-C	[CH2]C(C)(C)OC(C)=O + [CH]=O (formyl radical)	3.618
C-O	CC([O])=O + C[C](C)CC=O	3.785
C-C	C[C](CC=O)OC(C)=O + [CH3] (methyl radical)	3.836
C-H	CC(=O)OC(C)(C)C[C]=O + [H] (hydrogen atom)	3.867
C-H	CC(=O)OC(C)(C)[CH]C=O + [H] (hydrogen atom)	3.981
C-C	[CH3] (methyl radical) + CC(C)(CC=O)O[C]=O	3.990
C-H	[CH2]C(=O)OC(C)(C)CC=O + [H] (hydrogen atom)	4.270
C-O	C[C]=O (acetyl radical) + CC(C)([O])CC=O	4.288
C-H	[CH2]C(C)(CC=O)OC(C)=O + [H] (hydrogen atom)	4.486

### CC(=O)OC(C)(C)CCN

bond	radicals formed	bond dissociation enthalpy (eV)
C-C	[CH2]C(C)(C)OC(C)=O + [CH2]N	3.559
C-N	[CH2]CC(C)(C)OC(C)=O + [NH2] (amino radical)	3.677
C-C	C[C](CCN)OC(C)=O + [CH3] (methyl radical)	3.775
C-C	C[C](C)OC(C)=O + [CH2]CN	3.809
C-O	CC([O])=O + C[C](C)CCN	3.822
C-H	CC(=O)OC(C)(C)C[CH]N + [H] (hydrogen atom)	3.893
C-C	[CH3] (methyl radical) + CC(C)(CCN)O[C]=O	3.987
C-O	C[C]=O (acetyl radical) + CC(C)([O])CCN	4.223
C-H	[CH2]C(=O)OC(C)(C)CCN + [H] (hydrogen atom)	4.271
C-H	CC(=O)OC(C)(C)[CH]CN + [H] (hydrogen atom)	4.275
N-H	CC(=O)OC(C)(C)CC[NH] + [H] (hydrogen atom)	4.324
C-H	[CH2]C(C)(CCN)OC(C)=O + [H] (hydrogen atom)	4.454

### CC(=O)OC(C)(C)CCO

bond	radicals formed	bond dissociation enthalpy (eV)
C-C	C[C](CCO)OC(C)=O + [CH3] (methyl radical)	3.742
C-C	[CH2]C(C)(C)OC(C)=O + [CH2]O	3.770
C-C	C[C](C)OC(C)=O + [CH2]CO	3.832
C-O	CC([O])=O + C[C](C)CCO	3.848
C-C	[CH3] (methyl radical) + CC(C)(CCO)O[C]=O	3.985
C-H	CC(=O)OC(C)(C)C[CH]O + [H] (hydrogen atom)	4.035
C-O	[CH2]CC(C)(C)OC(C)=O + [OH] (hydroxyl radical)	4.074
C-H	CC(=O)OC(C)(C)[CH]CO + [H] (hydrogen atom)	4.229
C-O	C[C]=O (acetyl radical) + CC(C)([O])CCO	4.240
C-H	[CH2]C(=O)OC(C)(C)CCO + [H] (hydrogen atom)	4.319
C-H	[CH2]C(C)(CCO)OC(C)=O + [H] (hydrogen atom)	4.439
O-H	CC(=O)OC(C)(C)CC[O] + [H] (hydrogen atom)	4.566

### CC(=O)OC(C)(C)CCl

bond	radicals formed	bond dissociation enthalpy (eV)
C-Cl	[CH2]C(C)(C)OC(C)=O + [Cl] (chlorine atom)	3.689
C-O	CC([O])=O + C[C](C)CCl	3.710
C-C	C[C](C)OC(C)=O + [CH2]Cl	3.778
C-C	C[C](CCl)OC(C)=O + [CH3] (methyl radical)	3.786
C-C	[CH3] (methyl radical) + CC(C)(CCl)O[C]=O	4.022
C-H	CC(=O)OC(C)(C)[CH]Cl + [H] (hydrogen atom)	4.235
C-H	[CH2]C(=O)OC(C)(C)CCl + [H] (hydrogen atom)	4.278
C-O	C[C]=O (acetyl radical) + CC(C)([O])CCl	4.283
C-H	[CH2]C(C)(CCl)OC(C)=O + [H] (hydrogen atom)	4.457